Relaxed molecules: computed positions (Å); atoms in the order of the SMILES, hydrogens last

| atom | x (Å) | y (Å) | z (Å) |
| --- | --- | --- | --- |
| C1 | -0.554 | 2.377 | -1.037 |
| C2 | 0.118 | 1.250 | -0.305 |
| O3 | 0.444 | 1.364 | 0.861 |
| C4 | 0.385 | -0.008 | -1.096 |
| C5 | 0.827 | -1.193 | -0.244 |
| C6 | -0.283 | -1.835 | 0.536 |
| C7 | -0.560 | -1.605 | 1.824 |
| O8 | 0.055 | -0.719 | 2.640 |
| H9 | -0.096 | 2.531 | -2.013 |
| H10 | -0.509 | 3.287 | -0.447 |
| H11 | -1.598 | 2.109 | -1.209 |
| H12 | 1.157 | 0.257 | -1.828 |
| H13 | -0.507 | -0.248 | -1.679 |
| H14 | 1.620 | -0.865 | 0.430 |
| H15 | 1.270 | -1.941 | -0.903 |
| H16 | -0.896 | -2.571 | 0.034 |
| H17 | -1.332 | -2.164 | 2.336 |
| H18 | 0.463 | -0.027 | 2.096 |

Bonds of each atom but hydrogen, with their lengths:
C1: C2 1.503, H9 1.089, H10 1.085, H11 1.091
C2: C1 1.503, O3 1.216, C4 1.510
O3: C2 1.216
C4: C2 1.510, C5 1.525, H12 1.096, H13 1.092
C5: C4 1.525, C6 1.501, H14 1.091, H15 1.091
C6: C5 1.501, C7 1.337, H16 1.081
C7: C6 1.337, O8 1.352, H17 1.082
O8: C7 1.352, H18 0.970

Double bonds: C2=O3, C6=C7

SMILES: CC(=O)CC/C=C\O

---

| atom | x (Å) | y (Å) | z (Å) |
| --- | --- | --- | --- |
| C1 | 1.905 | 2.425 | -1.143 |
| O2 | 1.340 | 1.113 | -1.278 |
| C3 | 0.737 | 0.657 | -0.177 |
| O4 | 0.672 | 1.244 | 0.867 |
| C5 | 0.181 | -0.738 | -0.425 |
| C6 | 1.295 | -1.756 | -0.367 |
| F7 | 0.818 | -2.983 | -0.784 |
| O8 | -0.750 | -1.077 | 0.586 |
| C9 | -1.901 | -0.365 | 0.544 |
| C10 | -2.789 | -0.716 | 1.695 |
| O11 | -2.134 | 0.443 | -0.316 |
| H12 | 2.667 | 2.427 | -0.368 |
| H13 | 2.335 | 2.656 | -2.110 |
| H14 | 1.127 | 3.138 | -0.885 |
| H15 | -0.292 | -0.756 | -1.406 |
| H16 | 2.104 | -1.459 | -1.031 |
| H17 | 1.658 | -1.861 | 0.654 |
| H18 | -3.768 | -0.277 | 1.541 |
| H19 | -2.861 | -1.796 | 1.799 |
| H20 | -2.346 | -0.318 | 2.606 |

Bonds of each atom but hydrogen, with their lengths:
C1: O2 1.435, H12 1.087, H13 1.083, H14 1.086
O2: C1 1.435, C3 1.336
C3: O2 1.336, O4 1.199, C5 1.522
O4: C3 1.199
C5: C3 1.522, C6 1.510, O8 1.416, H15 1.089
C6: C5 1.510, F7 1.381, H16 1.088, H17 1.089
F7: C6 1.381
O8: C5 1.416, C9 1.354
C9: O8 1.354, C10 1.496, O11 1.203
C10: C9 1.496, H18 1.084, H19 1.087, H20 1.088
O11: C9 1.203

Double bonds: C3=O4, C9=O11

SMILES: COC(=O)[C@@H](CF)OC(C)=O